## Conformers, computed (isolated molecules, atoms numbered as in the SMILES, hydrogens last, ±0.004 eV)

### CC(=O)[C@@H](CBr)N=O

conformer  shape                                                   ΔE (eV)
1          C1-C2-C4-C5 156°; C2-C4-C5-Br6 -73°; C2-C4-N7-O8 -116°  0.000
2          C1-C2-C4-C5 -170°; C2-C4-C5-Br6 -173°; C2-C4-N7-O8 99°  0.014
3          C1-C2-C4-C5 178°; C2-C4-C5-Br6 -175°; C2-C4-N7-O8 97°   0.016
4          C1-C2-C4-C5 154°; C2-C4-C5-Br6 -74°; C2-C4-N7-O8 87°    0.024
5          C1-C2-C4-C5 -119°; C2-C4-C5-Br6 59°; C2-C4-N7-O8 123°   0.070

### C=C(C)[C@@H]1C[C@@H]1/C=C/CO

conformer  shape                                                                       ΔE (eV)
1          C1-C2-C4-C5 -26°; C5-C6-C7-C8 145°; C7-C8-C9-O10 -119°; C8-C9-O10-H24 53°   0.000
2          C1-C2-C4-C5 -20°; C5-C6-C7-C8 9°; C7-C8-C9-O10 116°; C8-C9-O10-H24 -47°     0.047
3          C1-C2-C4-C5 -26°; C5-C6-C7-C8 146°; C7-C8-C9-O10 -113°; C8-C9-O10-H24 -62°  0.059
4          C1-C2-C4-C5 -25°; C5-C6-C7-C8 146°; C7-C8-C9-O10 114°; C8-C9-O10-H24 60°    0.064
5          C1-C2-C4-C5 116°; C5-C6-C7-C8 146°; C7-C8-C9-O10 118°; C8-C9-O10-H24 -54°   0.082

### C=C(C)[C@@H]1C[C@H]1/C=C/CO

conformer  shape                                                                      ΔE (eV)
1          C1-C2-C4-C5 97°; C5-C6-C7-C8 -146°; C7-C8-C9-O10 -119°; C8-C9-O10-H24 52°  0.000
2          C1-C2-C4-C5 -19°; C5-C6-C7-C8 -16°; C7-C8-C9-O10 -119°; C8-C9-O10-H24 55°  0.032
3          C1-C2-C4-C5 -19°; C5-C6-C7-C8 87°; C7-C8-C9-O10 -121°; C8-C9-O10-H24 54°   0.039
4          C1-C2-C4-C5 94°; C5-C6-C7-C8 93°; C7-C8-C9-O10 118°; C8-C9-O10-H24 -56°    0.053
5          C1-C2-C4-C5 94°; C5-C6-C7-C8 -19°; C7-C8-C9-O10 6°; C8-C9-O10-H24 60°      0.073

### C=C(C)[C@@H]1C[C@H]1/C=C\CO

conformer  shape                                                                       ΔE (eV)
1          C1-C2-C4-C5 -20°; C5-C6-C7-C8 -150°; C7-C8-C9-O10 122°; C8-C9-O10-H24 -53°  0.000
2          C1-C2-C4-C5 -20°; C5-C6-C7-C8 -147°; C7-C8-C9-O10 117°; C8-C9-O10-H24 -52°  0.000
3          C1-C2-C4-C5 95°; C5-C6-C7-C8 -148°; C7-C8-C9-O10 118°; C8-C9-O10-H24 -53°   0.021
4          C1-C2-C4-C5 96°; C5-C6-C7-C8 -153°; C7-C8-C9-O10 -58°; C8-C9-O10-H24 -42°   0.034
5          C1-C2-C4-C5 93°; C5-C6-C7-C8 128°; C7-C8-C9-O10 -125°; C8-C9-O10-H24 57°    0.082

### C1=C(C2CC2)C[C@@H]1c1ccncc1

conformer  shape                                ΔE (eV)
1          C1-C2-C3-C4 -145°; C6-C7-C8-C9 118°  0.000
2          C1-C2-C3-C4 6°; C6-C7-C8-C9 118°     0.041
3          C1-C2-C3-C4 -6°; C6-C7-C8-C9 -58°    0.045
4          C1-C2-C3-C4 -8°; C6-C7-C8-C9 -70°    0.045

### C1CC[C@@H]2CCCO[C@@H]3CCNC[C@@]23OC1

conformer  shape                                                        ΔE (eV)
1          O8 on C9 equatorial; O15 on C14 axial; C4 on C14 equatorial  0.000
2          O8 on C9 equatorial; O15 on C14 axial; C4 on C14 equatorial  0.040
3          O8 on C9 equatorial; O15 on C14 axial; C4 on C14 equatorial  0.123
4          differs in other angles                                      0.211
5          differs in other angles                                      0.325